**Computed geometry and vibrations (gas phase, Å, at the energy minimum)**

COc1ccnc(OC(=O)n2ncnc2C(N)=O)c1[N+](=O)[O-], C10H8N6O6:

Vibrational wavenumbers, cm⁻¹: 21, 32, 40, 72, 76, 99, 106, 119, 146, 158, 172, 192, 212, 235, 245, 267, 273, 325, 361, 390, 407, 421, 445, 453, 503, 569, 578, 584, 625, 644, 655, 662, 689, 696, 730, 748, 784, 791, 796, 831, 866, 893, 915, 980, 985, 988, 1091, 1099, 1122, 1128, 1173, 1181, 1182, 1199, 1212, 1293, 1297, 1314, 1318, 1347, 1359, 1397, 1400, 1464, 1477, 1488, 1510, 1514, 1526, 1549, 1604, 1617, 1625, 1652, 1787, 1880, 3040, 3118, 3180, 3192, 3238, 3279, 3586, 3725
Zero-point energy: 128.6 kcal/mol
Entropy at 298.15 K (vibrations below 60 cm^-1 counted as 60): 590.7 J/(mol K)
Rotational constants (GHz): 0.615, 0.193, 0.172

30
COc1ccnc(OC(=O)n2ncnc2C(N)=O)c1[N+](=O)[O-]
C -1.54 -2.87 0.85
N 2.30 1.80 -3.65
C 1.48 1.39 -2.72
C -0.42 -1.11 0.02
N -0.16 2.92 -3.44
H 4.21 0.98 -4.21
H 0.49 3.07 -4.19
O 2.22 -1.32 -0.47
N -0.90 -2.31 -0.17
N -0.02 0.97 1.32
H -1.45 -1.79 4.82
O -1.29 -0.27 3.41
H -1.92 -0.15 5.31
C 1.53 -0.60 -1.10
O 0.19 -0.51 -1.06
H -3.00 -1.10 4.26
C -0.56 -0.38 1.19
N 2.01 0.29 -2.10
C 0.22 2.15 -2.40
H -0.88 3.60 -3.27
C -1.22 -0.97 2.28
O -0.79 1.84 1.68
H -2.24 -2.78 2.87
O -0.37 2.09 -1.34
H -1.93 -3.86 0.69
C 3.34 0.93 -3.57
N 3.22 0.00 -2.66
C -1.72 -2.26 2.09
O 1.16 1.12 1.07
C -1.96 -0.88 4.51

CO[C@H](C=O)/C=C/NC(C)=O, C7H11NO3:

Vibrational wavenumbers, cm⁻¹: 24, 32, 56, 71, 96, 108, 116, 178, 214, 248, 280, 341, 361, 438, 497, 506, 522, 622, 630, 673, 837, 862, 966, 986, 998, 1008, 1059, 1064, 1150, 1170, 1184, 1204, 1221, 1243, 1290, 1314, 1332, 1367, 1398, 1408, 1477, 1479, 1496, 1497, 1519, 1538, 1728, 1771, 1790, 2956, 2963, 3007, 3058, 3078, 3137, 3149, 3159, 3162, 3209, 3648
Zero-point energy: 111.4 kcal/mol
Entropy at 298.15 K (vibrations below 60 cm^-1 counted as 60): 481.1 J/(mol K)
Rotational constants (GHz): 1.864, 0.471, 0.407

22
CO[C@H](C=O)/C=C/NC(C)=O
C 2.28 1.54 0.65
C 0.51 -0.03 0.11
C -2.28 -0.15 -2.09
H -1.19 -0.46 1.28
H 2.30 2.38 2.66
H -2.35 -3.53 -0.44
C -1.57 -2.95 0.08
C -1.23 -1.63 -0.59
H 0.68 1.07 1.86
H 1.09 -0.20 -0.79
H -1.86 0.74 -1.62
H 2.58 3.52 1.33
H -0.50 -1.85 -1.38
H 3.85 2.39 1.79
O -1.04 -3.36 1.09
H -3.26 0.08 -2.49
H -1.62 -0.46 -2.91
C -0.64 -0.65 0.37
O 2.85 1.36 -0.40
C 2.77 2.51 1.69
N 1.11 0.88 0.97
O -2.45 -1.20 -1.16

CC(C)[C@H]1CCC(=O)[C@H](C(F)(F)F)C1, C10H15F3O:

Vibrational wavenumbers, cm⁻¹: 40, 44, 66, 84, 136, 166, 194, 223, 240, 252, 288, 309, 358, 385, 395, 412, 460, 489, 510, 530, 562, 582, 714, 727, 768, 810, 849, 878, 906, 930, 964, 970, 982, 993, 1052, 1080, 1117, 1123, 1146, 1168, 1183, 1200, 1206, 1227, 1263, 1278, 1284, 1299, 1315, 1348, 1356, 1369, 1375, 1383, 1402, 1408, 1410, 1425, 1479, 1490, 1496, 1505, 1508, 1514, 1527, 1778, 3000, 3016, 3026, 3030, 3033, 3040, 3051, 3093, 3101, 3104, 3107, 3112, 3123, 3126, 3127
Zero-point energy: 151.6 kcal/mol
Entropy at 298.15 K (vibrations below 60 cm^-1 counted as 60): 490.2 J/(mol K)
Rotational constants (GHz): 1.016, 0.491, 0.392

29
CC(C)[C@H]1CCC(=O)[C@H](C(F)(F)F)C1
H -1.01 -0.67 -2.91
C 1.27 -1.59 2.06
H -1.78 1.43 -0.83
H 0.64 2.03 -0.55
H 0.08 -0.96 -0.66
H 2.58 -0.32 -0.37
C 2.08 0.70 1.41
F 2.35 -1.77 2.82
H -2.32 0.49 -3.09
O 2.76 1.36 2.16
H -0.66 1.06 -3.00
H -3.54 -0.33 -1.26
F 0.27 -2.29 2.62
C 0.91 -0.12 1.96
H -0.73 1.12 1.41
C 0.94 1.00 -0.79
C -2.65 -0.53 -0.66
H -2.37 -1.57 -0.81
H 3.04 1.39 -0.34
H -2.92 -0.40 0.38
C -0.37 0.12 1.15
F 1.52 -2.16 0.87
C -1.51 0.40 -1.09
H -1.13 -0.59 1.48
C 2.26 0.68 -0.08
C -1.36 0.32 -2.61
H 0.76 0.19 2.99
C -0.20 0.06 -0.38
H 1.10 0.96 -1.86